Calculated effects of one substituent (isolated molecules, 298.15 K, machine-learned potential, ±2 kJ/mol)

**Addition of methanol to the carbonyl group with CO**

{"substituent": "fluoromethyl", "molecule": "O=C(CF)Cc1ccccc1", "product": "COC(O)(CF)Cc1ccccc1", "reaction_enthalpy_kj_per_mol": -45}
{"substituent": "silyl", "molecule": "O=C([SiH3])Cc1ccccc1", "product": "COC(O)([SiH3])Cc1ccccc1", "reaction_enthalpy_kj_per_mol": -43}
{"substituent": "allyl", "molecule": "C=CCC(=O)Cc1ccccc1", "product": "C=CCC(O)(Cc1ccccc1)OC", "reaction_enthalpy_kj_per_mol": -44}
{"substituent": "cyanomethyl", "molecule": "N#CCC(=O)Cc1ccccc1", "product": "COC(O)(CC#N)Cc1ccccc1", "reaction_enthalpy_kj_per_mol": -49}
{"substituent": "hydroxymethyl", "molecule": "O=C(CO)Cc1ccccc1", "product": "COC(O)(CO)Cc1ccccc1", "reaction_enthalpy_kj_per_mol": -44}

**Bond dissociation enthalpy**

{"substituent": "dimethylamino", "molecule": "CN(C)C(=O)CCC(=O)Br", "product": "[CH2]C(=O)N(C)C + [CH2]C(=O)Br", "bond_dissociation_enthalpy_kj_per_mol": 352}
{"substituent": "H", "molecule": "O=CCCC(=O)Br", "product": "[CH2]C=O + [CH2]C(=O)Br", "bond_dissociation_enthalpy_kj_per_mol": 331}
{"substituent": "trimethylsilyl", "molecule": "C[Si](C)(C)C(=O)CCC(=O)Br", "product": "[CH2]C(=O)[Si](C)(C)C + [CH2]C(=O)Br", "bond_dissociation_enthalpy_kj_per_mol": 334}
{"substituent": "trifluoromethyl", "molecule": "O=C(Br)CCC(=O)C(F)(F)F", "product": "[CH2]C(=O)Br + [CH2]C(=O)C(F)(F)F", "bond_dissociation_enthalpy_kj_per_mol": 331}
{"substituent": "methyl", "molecule": "CC(=O)CCC(=O)Br", "product": "[CH2]C(C)=O + [CH2]C(=O)Br", "bond_dissociation_enthalpy_kj_per_mol": 340}